## Electron affinities of radicals (computed, isolated molecules, 298.15 K, from a machine-learned potential, ±2 kJ/mol)

| radical | anion | electron affinity (kJ/mol) |
| --- | --- | --- |
| CO[CH]C(=O)OCBr | CO[CH-]C(=O)OCBr | 180 |
| COC(=O)N1CC(C)[CH]C1=O | COC(=O)N1CC(C)[CH-]C1=O | 192 |
| [O]N=CN(C(=O)c1cccc2nnoc12)c1ccccc1 | O=C(c1cccc2nnoc12)N(C=N[O-])c1ccccc1 | 242 |